# Electron affinities of radicals, calculated (gas phase, 298.15 K, ±2 kJ/mol)

radical	anion	electron affinity (kJ/mol)
CN(C)C1=CC=C[N]1	CN(C)c1ccc[n-]1	143
CN(C)C1=CC=C(C(C)(C)C)[N]1	CN(C)c1ccc(C(C)(C)C)[n-]1	148
CN(C)C1=CC=C(Cc2ccccc2)[N]1	CN(C)c1ccc(Cc2ccccc2)[n-]1	156
CN(C)C1=CC=C(CN)[N]1	CN(C)c1ccc(CN)[n-]1	157
CN(C)C1=CC=C(c2cccs2)[N]1	CN(C)c1ccc(-c2cccs2)[n-]1	167
CN(C)C1=CC=C(c2ccccc2)[N]1	CN(C)c1ccc(-c2ccccc2)[n-]1	169
CN(C)C1=CC=C(Cl)[N]1	CN(C)c1ccc(Cl)[n-]1	171
CN(C)C1=CC=C(P(C)C)[N]1	CN(C)c1ccc(P(C)C)[n-]1	176
CCC1=CC=C[N]1	CCc1ccc[n-]1	198
CN(C)C1=CC=C(C(F)(F)F)[N]1	CN(C)c1ccc(C(F)(F)F)[n-]1	207
CN(C)C1=CC=C(C#N)[N]1	CN(C)c1ccc(C#N)[n-]1	222
COC(=O)C1=CC=C(Br)[N]1	COC(=O)c1ccc(Br)[n-]1	299